Electron affinities of radicals, computed (gas phase, 298.15 K, ±0.03 eV)

radical: anion | electron affinity (eV)
CC[S]: CC[S-] | 1.950
[CH2]C(=O)NCN(CSC)c1nnno1: [CH2-]C(=O)NCN(CSC)c1nnno1 | 2.234
CSCN(C[N]C(C)=O)c1nnno1: CSCN(C[N-]C(C)=O)c1nnno1 | 3.546